**Bond lengths and angles, calculated (isolated molecules, atoms numbered as in the SMILES, hydrogens last)**

C=Cc1ccncc1F

{"bond": "C1=C2", "length_angstrom": 1.336}
{"bond": "C2-C3", "length_angstrom": 1.466}
{"bond": "C3:C4", "length_angstrom": 1.398}
{"bond": "C4:C5", "length_angstrom": 1.385}
{"bond": "C5:N6", "length_angstrom": 1.338}
{"bond": "N6:C7", "length_angstrom": 1.331}
{"bond": "C7:C8", "length_angstrom": 1.385}
{"bond": "C8-F9", "length_angstrom": 1.343}
{"bond": "C8:C3", "length_angstrom": 1.389}

{"angle": "C1-C2-C3", "value_degrees": 124.8}
{"angle": "C2-C3-C4", "value_degrees": 124.5}
{"angle": "C2-C3-C8", "value_degrees": 120.6}
{"angle": "C4-C3-C8", "value_degrees": 114.9}
{"angle": "C3-C4-C5", "value_degrees": 120.0}
{"angle": "C4-C5-N6", "value_degrees": 123.9}
{"angle": "C5-N6-C7", "value_degrees": 116.9}
{"angle": "N6-C7-C8", "value_degrees": 122.3}
{"angle": "C7-C8-F9", "value_degrees": 118.4}
{"angle": "C7-C8-C3", "value_degrees": 122.0}
{"angle": "F9-C8-C3", "value_degrees": 119.6}

c1csc(/N=N/[C@H]2NCCCO2)c1

{"bond": "C1:C2", "length_angstrom": 1.372}
{"bond": "C2:S3", "length_angstrom": 1.704}
{"bond": "S3:C4", "length_angstrom": 1.718}
{"bond": "C4-N5", "length_angstrom": 1.402}
{"bond": "N5=N6", "length_angstrom": 1.248}
{"bond": "N6-C7", "length_angstrom": 1.464}
{"bond": "C7-N8", "length_angstrom": 1.441}
{"bond": "N8-C9", "length_angstrom": 1.460}
{"bond": "C9-C10", "length_angstrom": 1.520}
{"bond": "C10-C11", "length_angstrom": 1.518}
{"bond": "C11-O12", "length_angstrom": 1.422}
{"bond": "C4:C13", "length_angstrom": 1.374}
{"bond": "C13:C1", "length_angstrom": 1.413}
{"bond": "O12-C7", "length_angstrom": 1.391}

{"angle": "C2-C1-C13", "value_degrees": 112.7}
{"angle": "C1-C2-S3", "value_degrees": 112.1}
{"angle": "C2-S3-C4", "value_degrees": 91.4}
{"angle": "S3-C4-N5", "value_degrees": 116.6}
{"angle": "S3-C4-C13", "value_degrees": 112.2}
{"angle": "N5-C4-C13", "value_degrees": 131.3}
{"angle": "C4-N5-N6", "value_degrees": 114.0}
{"angle": "N5-N6-C7", "value_degrees": 110.4}
{"angle": "N6-C7-N8", "value_degrees": 110.9}
{"angle": "N6-C7-O12", "value_degrees": 106.0}
{"angle": "N8-C7-O12", "value_degrees": 111.0}
{"angle": "C7-N8-C9", "value_degrees": 110.4}
{"angle": "N8-C9-C10", "value_degrees": 108.0}
{"angle": "C9-C10-C11", "value_degrees": 108.9}

COC(=O)COC(=O)OCCC(=O)O

{"bond": "C1-O2", "length_angstrom": 1.434}
{"bond": "O2-C3", "length_angstrom": 1.336}
{"bond": "C3=O4", "length_angstrom": 1.200}
{"bond": "C3-C5", "length_angstrom": 1.514}
{"bond": "C5-O6", "length_angstrom": 1.414}
{"bond": "O6-C7", "length_angstrom": 1.339}
{"bond": "C7=O8", "length_angstrom": 1.202}
{"bond": "C7-O9", "length_angstrom": 1.327}
{"bond": "O9-C10", "length_angstrom": 1.438}
{"bond": "C10-C11", "length_angstrom": 1.514}
{"bond": "C11-C12", "length_angstrom": 1.500}
{"bond": "C12=O13", "length_angstrom": 1.204}
{"bond": "C12-O14", "length_angstrom": 1.346}

{"angle": "C1-O2-C3", "value_degrees": 114.4}
{"angle": "O2-C3-O4", "value_degrees": 125.1}
{"angle": "O2-C3-C5", "value_degrees": 109.7}
{"angle": "O4-C3-C5", "value_degrees": 125.2}
{"angle": "C3-C5-O6", "value_degrees": 110.8}
{"angle": "C5-O6-C7", "value_degrees": 113.4}
{"angle": "O6-C7-O8", "value_degrees": 125.3}
{"angle": "O6-C7-O9", "value_degrees": 108.0}
{"angle": "O8-C7-O9", "value_degrees": 126.7}
{"angle": "C7-O9-C10", "value_degrees": 114.4}
{"angle": "O9-C10-C11", "value_degrees": 110.0}
{"angle": "C10-C11-C12", "value_degrees": 110.9}
{"angle": "C11-C12-O13", "value_degrees": 125.4}
{"angle": "C11-C12-O14", "value_degrees": 111.8}

Fc1cccc2ccc(Cc3ccccc3)cc12

{"bond": "F1-C2", "length_angstrom": 1.345}
{"bond": "C2:C3", "length_angstrom": 1.364}
{"bond": "C3:C4", "length_angstrom": 1.412}
{"bond": "C4:C5", "length_angstrom": 1.371}
{"bond": "C5:C6", "length_angstrom": 1.416}
{"bond": "C6:C7", "length_angstrom": 1.418}
{"bond": "C7:C8", "length_angstrom": 1.368}
{"bond": "C8:C9", "length_angstrom": 1.419}
{"bond": "C9-C10", "length_angstrom": 1.506}
{"bond": "C10-C11", "length_angstrom": 1.511}
{"bond": "C11:C12", "length_angstrom": 1.396}
{"bond": "C12:C13", "length_angstrom": 1.388}
{"bond": "C13:C14", "length_angstrom": 1.392}
{"bond": "C14:C15", "length_angstrom": 1.389}
{"bond": "C15:C16", "length_angstrom": 1.392}
{"bond": "C9:C17", "length_angstrom": 1.372}
{"bond": "C17:C18", "length_angstrom": 1.417}
{"bond": "C18:C2", "length_angstrom": 1.411}
{"bond": "C18:C6", "length_angstrom": 1.417}
{"bond": "C16:C11", "length_angstrom": 1.392}

{"angle": "F1-C2-C3", "value_degrees": 119.3}
{"angle": "F1-C2-C18", "value_degrees": 117.5}
{"angle": "C3-C2-C18", "value_degrees": 123.2}
{"angle": "C2-C3-C4", "value_degrees": 118.7}
{"angle": "C3-C4-C5", "value_degrees": 120.6}
{"angle": "C4-C5-C6", "value_degrees": 120.5}
{"angle": "C5-C6-C7", "value_degrees": 122.3}
{"angle": "C5-C6-C18", "value_degrees": 119.7}
{"angle": "C7-C6-C18", "value_degrees": 118.0}
{"angle": "C6-C7-C8", "value_degrees": 120.8}
{"angle": "C7-C8-C9", "value_degrees": 121.1}
{"angle": "C8-C9-C10", "value_degrees": 119.4}
{"angle": "C8-C9-C17", "value_degrees": 119.2}
{"angle": "C10-C9-C17", "value_degrees": 121.5}

CS(=O)(=O)c1ccc2ccc(O)nc2c1

{"bond": "C1-S2", "length_angstrom": 1.767}
{"bond": "S2=O3", "length_angstrom": 1.432}
{"bond": "S2=O4", "length_angstrom": 1.433}
{"bond": "S2-C5", "length_angstrom": 1.768}
{"bond": "C5:C6", "length_angstrom": 1.410}
{"bond": "C6:C7", "length_angstrom": 1.372}
{"bond": "C7:C8", "length_angstrom": 1.413}
{"bond": "C8:C9", "length_angstrom": 1.421}
{"bond": "C9:C10", "length_angstrom": 1.360}
{"bond": "C10:C11", "length_angstrom": 1.422}
{"bond": "C11-O12", "length_angstrom": 1.345}
{"bond": "C11:N13", "length_angstrom": 1.300}
{"bond": "N13:C14", "length_angstrom": 1.367}
{"bond": "C14:C15", "length_angstrom": 1.411}
{"bond": "C15:C5", "length_angstrom": 1.374}
{"bond": "C14:C8", "length_angstrom": 1.414}

{"angle": "C1-S2-O3", "value_degrees": 107.8}
{"angle": "C1-S2-O4", "value_degrees": 107.6}
{"angle": "C1-S2-C5", "value_degrees": 103.0}
{"angle": "O3-S2-O4", "value_degrees": 120.8}
{"angle": "O3-S2-C5", "value_degrees": 108.3}
{"angle": "O4-S2-C5", "value_degrees": 107.9}
{"angle": "S2-C5-C6", "value_degrees": 118.9}
{"angle": "S2-C5-C15", "value_degrees": 119.0}
{"angle": "C6-C5-C15", "value_degrees": 122.2}
{"angle": "C5-C6-C7", "value_degrees": 118.9}
{"angle": "C6-C7-C8", "value_degrees": 120.6}
{"angle": "C7-C8-C9", "value_degrees": 122.7}
{"angle": "C7-C8-C14", "value_degrees": 119.9}
{"angle": "C9-C8-C14", "value_degrees": 117.5}

FC(F)[SiH2]Cc1ccccc1

{"bond": "F1-C2", "length_angstrom": 1.370}
{"bond": "C2-F3", "length_angstrom": 1.376}
{"bond": "C2-Si4", "length_angstrom": 1.910}
{"bond": "Si4-C5", "length_angstrom": 1.872}
{"bond": "C5-C6", "length_angstrom": 1.505}
{"bond": "C6:C7", "length_angstrom": 1.396}
{"bond": "C7:C8", "length_angstrom": 1.390}
{"bond": "C8:C9", "length_angstrom": 1.391}
{"bond": "C9:C10", "length_angstrom": 1.390}
{"bond": "C10:C11", "length_angstrom": 1.391}
{"bond": "C11:C6", "length_angstrom": 1.396}

{"angle": "F1-C2-F3", "value_degrees": 106.9}
{"angle": "F1-C2-Si4", "value_degrees": 110.5}
{"angle": "F3-C2-Si4", "value_degrees": 109.4}
{"angle": "C2-Si4-C5", "value_degrees": 107.6}
{"angle": "Si4-C5-C6", "value_degrees": 110.5}
{"angle": "C5-C6-C7", "value_degrees": 120.7}
{"angle": "C5-C6-C11", "value_degrees": 120.7}
{"angle": "C7-C6-C11", "value_degrees": 118.6}
{"angle": "C6-C7-C8", "value_degrees": 120.8}
{"angle": "C7-C8-C9", "value_degrees": 120.2}
{"angle": "C8-C9-C10", "value_degrees": 119.5}
{"angle": "C9-C10-C11", "value_degrees": 120.2}
{"angle": "C10-C11-C6", "value_degrees": 120.7}